Electron affinities of radicals, calculated (gas phase, 298.15 K, ±0.02 eV)

radical: anion | electron affinity (eV)
[CH2]C(=O)Oc1cc(C(F)F)on1: [CH2-]C(=O)Oc1cc(C(F)F)on1 | 2.659
CS[CH]C(=O)Nc1ccccc1: CS[CH-]C(=O)Nc1ccccc1 | 2.105
CSCC(=O)[N]c1ccccc1: CSCC(=O)[N-]c1ccccc1 | 2.891
[C]#CON=Cc1nnon1: [C-]#CON=Cc1nnon1 | 3.194